**Bond strengths (computed, isolated molecules, 298.15 K, some bonds left out, machine-learned potential, ±2 kJ/mol)**

ON=Cc1cc(O)[nH]n1

bond: radicals formed | bond dissociation enthalpy (kJ/mol)
- N-O: hydroxyl radical, [OH] + [N]=Cc1cc(O)[nH]n1 | 263.1
- C-C: [CH]=NO + Oc1c[c]n[nH]1 | 491.8
- C-O: ON=Cc1c[c][nH]n1 + hydroxyl radical, [OH] | 486.6
- O-H: [O]N=Cc1cc(O)[nH]n1 + hydrogen atom, [H] | 348.1
- C-H: ON=[C]c1cc(O)[nH]n1 + hydrogen atom, [H] | 447.5
- C-H: ON=Cc1[c]c(O)[nH]n1 + hydrogen atom, [H] | 510.6
- O-H: [O]c1cc(C=NO)n[nH]1 + hydrogen atom, [H] | 325.4
- N-H: ON=CC1=N[N]C(O)=C1 + hydrogen atom, [H] | 391.8

CC(=O)NC1CCCN1

- C-C: methyl radical, [CH3] + O=[C]NC1CCCN1 | 366.9
- C-N: acetyl radical, C[C]=O + [NH]C1CCCN1 | 404.5
- C-N: CC([NH])=O + [CH]1CCCN1 | 385.2
- C-H: [CH2]C(=O)NC1CCCN1 + hydrogen atom, [H] | 411.6
- N-H: CC(=O)[N]C1CCCN1 + hydrogen atom, [H] | 452.8
- C-H: CC(=O)N[C]1CCCN1 + hydrogen atom, [H] | 384.3
- C-H: CC(=O)NC1C[CH]CN1 + hydrogen atom, [H] | 408.9
- C-H: CC(=O)NC1CC[CH]N1 + hydrogen atom, [H] | 384.7
- N-H: CC(=O)NC1CCC[N]1 + hydrogen atom, [H] | 394.9

O=C(O)c1nnnc2c1CCC(C(=O)Cl)C(F)C2CCO

- C-O: O=[C]c1nnnc2c1CCC(C(=O)Cl)C(F)C2CCO + hydroxyl radical, [OH] | 468.8
- C-C: O=[C]O + O=C(Cl)C1CCc2[c]nnnc2C(CCO)C1F | 413.2
- C-C: O=C(O)c1nnnc2c1CC[CH]C(F)C2CCO + O=[C]Cl | 348.6
- C-Cl: O=[C]C1CCc2c(C(=O)O)nnnc2C(CCO)C1F + chlorine atom, [Cl] | 351.7
- C-F: O=C(O)c1nnnc2c1CCC(C(=O)Cl)[CH]C2CCO + fluorine atom, [F] | 462.8
- C-C: O=C(O)c1nnnc2c1CCC(C(=O)Cl)C(F)[CH]2 + [CH2]CO | 350.7
- C-C: [CH2]C1c2nnnc(C(=O)O)c2CCC(C(=O)Cl)C1F + [CH2]O | 367.0
- C-O: [CH2]CC1c2nnnc(C(=O)O)c2CCC(C(=O)Cl)C1F + hydroxyl radical, [OH] | 397.0
- O-H: [O]C(=O)c1nnnc2c1CCC(C(=O)Cl)C(F)C2CCO + hydrogen atom, [H] | 475.3
- C-H: O=C(O)c1nnnc2c1[CH]CC(C(=O)Cl)C(F)C2CCO + hydrogen atom, [H] | 375.2
- C-H: O=C(O)c1nnnc2c1C[CH]C(C(=O)Cl)C(F)C2CCO + hydrogen atom, [H] | 415.6
- C-H: O=C(Cl)[C]1CCc2c(C(=O)O)nnnc2C(CCO)C1F + hydrogen atom, [H] | 382.8
- C-H: O=C(O)c1nnnc2c1CCC(C(=O)Cl)[C](F)C2CCO + hydrogen atom, [H] | 405.4
- C-H: O=C(O)c1nnnc2c1CCC(C(=O)Cl)C(F)[C]2CCO + hydrogen atom, [H] | 384.9
- C-H: O=C(O)c1nnnc2c1CCC(C(=O)Cl)C(F)C2[CH]CO + hydrogen atom, [H] | 418.5
- C-H: O=C(O)c1nnnc2c1CCC(C(=O)Cl)C(F)C2C[CH]O + hydrogen atom, [H] | 393.6
- O-H: [O]CCC1c2nnnc(C(=O)O)c2CCC(C(=O)Cl)C1F + hydrogen atom, [H] | 443.6

O=C(O)CC(=O)c1cccc(Cl)c1

- C-O: O=[C]CC(=O)c1cccc(Cl)c1 + hydroxyl radical, [OH] | 460.9
- C-C: O=[C]O + [CH2]C(=O)c1cccc(Cl)c1 | 355.1
- C-C: [CH2]C(=O)O + O=[C]c1cccc(Cl)c1 | 328.3
- C-C: O=[C]CC(=O)O + Clc1c[c]ccc1 | 412.0
- C-Cl: O=C(O)CC(=O)c1c[c]ccc1 + chlorine atom, [Cl] | 402.7
- O-H: [O]C(=O)CC(=O)c1cccc(Cl)c1 + hydrogen atom, [H] | 462.5
- C-H: O=C(O)[CH]C(=O)c1cccc(Cl)c1 + hydrogen atom, [H] | 382.1
- C-H: O=C(O)CC(=O)c1[c]ccc(Cl)c1 + hydrogen atom, [H] | 472.2
- C-H: O=C(O)CC(=O)c1c[c]cc(Cl)c1 + hydrogen atom, [H] | 474.5
- C-H: O=C(O)CC(=O)c1cc[c]c(Cl)c1 + hydrogen atom, [H] | 480.3
- C-H: O=C(O)CC(=O)c1[c]c(Cl)ccc1 + hydrogen atom, [H] | 476.2

O=S(=O)(CF)NCBr

- C-S: O=[S](=O)NCBr + [CH2]F | 297.5
- C-F: [CH2]S(=O)(=O)NCBr + fluorine atom, [F] | 453.5
- N-S: O=[S](=O)CF + [NH]CBr | 319.0
- C-N: [NH]S(=O)(=O)CF + [CH2]Br | 385.1
- C-Br: [CH2]NS(=O)(=O)CF + bromine atom, [Br] | 278.3
- C-H: O=S(=O)([CH]F)NCBr + hydrogen atom, [H] | 420.6
- N-H: O=S(=O)(CF)[N]CBr + hydrogen atom, [H] | 448.1
- C-H: O=S(=O)(CF)N[CH]Br + hydrogen atom, [H] | 407.5

CC1CCNCN1C

- C-C: methyl radical, [CH3] + CN1[CH]CCNC1 | 334.2
- C-N: CC1CCNC[N]1 + methyl radical, [CH3] | 323.4
- C-H: [CH2]C1CCNCN1C + hydrogen atom, [H] | 423.6
- C-H: CC1[CH]CNCN1C + hydrogen atom, [H] | 413.1
- C-H: CC1C[CH]NCN1C + hydrogen atom, [H] | 385.6
- N-H: CC1CC[N]CN1C + hydrogen atom, [H] | 399.0
- C-H: CC1CCN[CH]N1C + hydrogen atom, [H] | 370.7
- C-H: [CH2]N1CNCCC1C + hydrogen atom, [H] | 379.8

O=C(O)C(O)C(=O)Cc1ccc(F)cc1

- C-O: O=[C]C(O)C(=O)Cc1ccc(F)cc1 + hydroxyl radical, [OH] | 465.7
- C-C: O=[C]O + O=C([CH]O)Cc1ccc(F)cc1 | 309.6
- C-O: O=C(O)[CH]C(=O)Cc1ccc(F)cc1 + hydroxyl radical, [OH] | 374.9
- C-C: O=C(O)[CH]O + O=[C]Cc1ccc(F)cc1 | 296.1
- C-C: O=[C]C(O)C(=O)O + [CH2]c1ccc(F)cc1 | 325.6
- C-C: [CH2]C(=O)C(O)C(=O)O + Fc1cc[c]cc1 | 409.8
- C-F: O=C(O)C(O)C(=O)Cc1cc[c]cc1 + fluorine atom, [F] | 529.2
- O-H: [O]C(=O)C(O)C(=O)Cc1ccc(F)cc1 + hydrogen atom, [H] | 474.3
- C-H: O=C(O)[C](O)C(=O)Cc1ccc(F)cc1 + hydrogen atom, [H] | 324.5
- O-H: [O]C(C(=O)O)C(=O)Cc1ccc(F)cc1 + hydrogen atom, [H] | 463.5
- C-H: O=C(O)C(O)C(=O)[CH]c1ccc(F)cc1 + hydrogen atom, [H] | 347.3
- C-H: O=C(O)C(O)C(=O)Cc1[c]cc(F)cc1 + hydrogen atom, [H] | 474.2
- C-H: O=C(O)C(O)C(=O)Cc1c[c]c(F)cc1 + hydrogen atom, [H] | 482.7